Distorted molecules, calculated positions (Å), displacements from the relaxed shape (Å), forces (eV/Å, ±0.009) and work on the way back, half of force times distance (eV). Atoms in the order of the SMILES, hydrogens last

# CC[C@H](OC(C)=O)SC

C1: at (1.89, 2.37, 0.38); moved by (-0.01, 0.00, 0.00); force (0.81, 0.82, -0.67); work (0.00)
C2: at (0.74, 1.57, 0.85); moved by (0.03, 0.00, -0.05); force (-0.45, -0.90, 2.81); work (0.08)
C3: at (0.42, 0.34, 0.05); moved by (0.01, 0.00, -0.02); force (-0.41, -0.60, 2.10); work (0.02)
O4: at (-0.83, -0.20, 0.59); moved by (-0.01, 0.02, 0.03); force (0.06, 0.07, -1.01); work (0.01)
C5: at (-1.76, -0.61, -0.34); moved by (-0.02, -0.01, 0.01); force (1.08, 0.25, 0.01); work (0.01)
C6: at (-2.97, -1.10, 0.36); moved by (0.01, 0.00, 0.03); force (-0.62, -0.07, -0.92); work (0.02)
O7: at (-1.59, -0.56, -1.54); moved by (-0.01, -0.03, 0.00); force (-0.05, 0.03, 0.61); work (0.00)
S8: at (1.73, -0.85, 0.22); moved by (-0.02, 0.01, -0.02); force (0.75, 0.39, 0.72); work (0.01)
C9: at (1.26, -2.06, -0.97); moved by (0.03, 0.02, 0.01); force (-2.26, -1.31, 0.88); work (0.04)
H10: at (2.08, 3.27, 0.97); moved by (0.04, 0.00, 0.00); force (-0.30, -0.22, -0.16); work (0.01)
H11: at (1.72, 2.65, -0.66); moved by (-0.02, -0.02, 0.00); force (0.04, 0.27, -0.05); work (0.00)
H12: at (2.80, 1.80, 0.38); moved by (-0.02, 0.01, -0.04); force (0.45, -0.35, 0.07); work (0.01)
H13: at (0.90, 1.24, 1.94); moved by (0.03, -0.03, 0.01); force (-0.15, 0.41, -1.39); work (0.02)
H14: at (-0.16, 2.17, 0.90); moved by (0.03, -0.02, 0.02); force (-0.34, 0.18, -0.17); work (0.01)
H15: at (0.29, 0.58, -0.95); moved by (0.01, 0.00, 0.03); force (-0.45, 0.34, -2.26); work (0.04)
H16: at (-2.72, -1.75, 1.17); moved by (0.00, -0.01, 0.00); force (0.07, -0.12, 0.36); work (0.00)
H17: at (-3.50, -0.21, 0.72); moved by (0.04, 0.04, 0.00); force (-0.16, -0.11, 0.20); work (0.01)
H18: at (-3.59, -1.62, -0.39); moved by (0.00, 0.02, 0.00); force (0.11, 0.21, 0.41); work (0.00)
H19: at (2.01, -2.80, -1.04); moved by (-0.02, 0.01, 0.00); force (0.82, -0.51, 0.02); work (0.01)
H20: at (0.31, -2.59, -0.66); moved by (-0.01, -0.01, 0.01); force (1.10, 0.61, -0.29); work (0.01)
H21: at (1.07, -1.64, -1.92); moved by (-0.01, -0.02, 0.03); force (-0.10, 0.63, -1.25); work (0.02)

Sum of the work: 0.33 eV. Energy above the relaxed shape: 0.33 eV

# CS(=O)(=O)CC(=O)OC(=O)CF

C1: at (2.37, -0.05, -0.04); moved by (0.00, 0.00, 0.00); force (0.03, -0.01, -0.02); work (0.00)
S2: at (1.50, 0.90, 1.17); moved by (0.00, 0.00, 0.00); force (-0.08, 0.01, -0.04); work (0.00)
O3: at (0.86, 0.01, 2.09); moved by (0.00, 0.00, 0.00); force (0.02, 0.00, 0.02); work (0.00)
O4: at (2.36, 1.95, 1.64); moved by (0.00, 0.00, 0.00); force (0.04, 0.02, 0.02); work (0.00)
C5: at (0.21, 1.73, 0.22); moved by (0.00, 0.00, 0.00); force (0.05, 0.00, 0.05); work (0.00)
C6: at (-0.67, 0.76, -0.51); moved by (0.00, 0.00, 0.00); force (-0.54, -0.28, 0.14); work (0.00)
O7: at (-0.51, 0.39, -1.64); moved by (0.00, 0.00, 0.00); force (0.10, 0.03, -0.16); work (0.00)
O8: at (-1.72, 0.37, 0.26); moved by (0.00, 0.00, 0.00); force (-0.39, 0.31, 0.07); work (0.00)
C9: at (-2.58, -0.69, -0.21); moved by (-0.09, 0.00, -0.01); force (12.07, -1.48, -0.08); work (0.54)
O10: at (-3.67, -0.61, -0.23); moved by (0.00, 0.00, 0.00); force (-10.34, 1.00, -0.14); work (0.00)
C11: at (-1.75, -1.96, -0.58); moved by (0.00, 0.00, 0.00); force (-0.70, 0.28, 0.12); work (0.00)
F12: at (-0.46, -1.97, -0.10); moved by (0.00, 0.00, 0.00); force (-0.31, 0.23, 0.00); work (0.00)
H13: at (1.70, -0.80, -0.45); moved by (0.00, 0.00, 0.00); force (0.00, 0.01, 0.00); work (0.00)
H14: at (2.75, 0.62, -0.81); moved by (0.00, 0.00, 0.00); force (-0.01, -0.01, 0.01); work (0.00)
H15: at (3.19, -0.51, 0.51); moved by (0.00, 0.00, 0.00); force (0.00, 0.00, 0.00); work (0.00)
H16: at (0.70, 2.38, -0.49); moved by (0.00, 0.00, 0.00); force (0.00, -0.01, 0.01); work (0.00)
H17: at (-0.34, 2.30, 0.97); moved by (0.00, 0.00, 0.00); force (0.01, -0.01, -0.02); work (0.00)
H18: at (-1.73, -2.04, -1.66); moved by (0.00, 0.00, 0.00); force (0.00, 0.04, 0.02); work (0.00)
H19: at (-2.29, -2.79, -0.14); moved by (0.00, 0.00, 0.00); force (0.06, -0.10, -0.01); work (0.00)

Sum of the work: 0.54 eV. Energy above the relaxed shape: 0.52 eV

# Cc1ccc([C@H](O)[C@@H](O)C[N+](=O)[O-])cc1

C1: at (2.10, -3.73, -0.23); moved by (-0.02, 0.01, 0.03); force (2.51, 0.33, -0.80); work (0.04)
C2: at (1.44, -2.43, -0.48); moved by (0.03, 0.00, -0.02); force (-1.86, -1.52, 0.30); work (0.03)
C3: at (0.06, -2.42, -0.70); moved by (0.02, -0.03, 0.01); force (-0.05, 3.70, -0.59); work (0.06)
C4: at (-0.62, -1.19, -0.94); moved by (-0.02, -0.02, -0.02); force (2.28, -0.21, 0.88); work (0.03)
C5: at (0.06, 0.05, -0.84); moved by (-0.05, 0.03, 0.05); force (1.27, -2.03, -0.65); work (0.08)
C6: at (-0.56, 1.35, -1.05); moved by (0.04, 0.01, 0.00); force (-3.11, 0.80, -0.73); work (0.06)
O7: at (0.16, 2.20, -1.92); moved by (0.00, 0.03, -0.02); force (1.25, -2.51, -0.09); work (0.04)
C8: at (-0.78, 2.06, 0.27); moved by (0.00, 0.00, -0.01); force (0.03, -0.50, 1.14); work (0.01)
O9: at (-1.38, 3.29, -0.01); moved by (-0.01, -0.02, 0.02); force (-0.31, -0.34, -1.72); work (0.01)
C10: at (-1.68, 1.25, 1.25); moved by (-0.02, -0.01, 0.03); force (1.03, 0.60, -1.77); work (0.04)
N11: at (-1.77, 1.93, 2.55); moved by (0.03, 0.03, -0.01); force (-1.92, -2.67, 0.97); work (0.07)
O12: at (-2.39, 1.25, 3.38); moved by (0.03, -0.02, -0.02); force (0.22, 0.29, -0.05); work (0.00)
O13: at (-1.32, 3.00, 2.77); moved by (-0.02, -0.01, 0.03); force (1.16, 2.21, -0.07); work (0.02)
C14: at (1.43, -0.01, -0.63); moved by (-0.05, 0.01, 0.01); force (1.34, -0.23, 0.11); work (0.03)
C15: at (2.10, -1.26, -0.46); moved by (-0.02, -0.03, -0.03); force (1.47, 2.80, 0.44); work (0.06)
H16: at (2.86, -3.66, 0.58); moved by (0.00, 0.00, 0.04); force (-0.43, -0.06, -0.59); work (0.01)
H17: at (2.64, -4.04, -1.18); moved by (-0.01, 0.00, -0.02); force (-0.34, 0.13, 0.95); work (0.01)
H18: at (1.44, -4.51, 0.01); moved by (0.02, 0.02, 0.00); force (-1.01, -0.89, 0.32); work (0.02)
H19: at (-0.50, -3.28, -0.74); moved by (0.02, 0.03, 0.00); force (-1.01, -1.99, -0.04); work (0.04)
H20: at (-1.64, -1.16, -1.16); moved by (0.03, 0.00, -0.03); force (-1.49, -0.23, -0.28); work (0.02)
H21: at (-1.61, 1.17, -1.50); moved by (-0.02, 0.00, -0.02); force (1.23, 0.22, 0.45); work (0.02)
H22: at (-0.20, 3.04, -1.84); moved by (0.00, -0.01, -0.02); force (-0.99, 2.09, 0.27); work (0.01)
H23: at (0.21, 2.19, 0.71); moved by (0.01, -0.01, -0.03); force (-0.07, 0.09, 0.14); work (0.00)
H24: at (-1.34, 3.83, 0.75); moved by (0.00, -0.01, -0.02); force (0.14, 0.84, 1.35); work (0.02)
H25: at (-2.69, 1.17, 0.84); moved by (-0.01, -0.01, 0.01); force (0.08, 0.02, 0.25); work (0.00)
H26: at (-1.26, 0.27, 1.44); moved by (0.01, 0.01, 0.03); force (-0.03, -0.21, 0.08); work (0.00)
H27: at (2.05, 0.91, -0.65); moved by (0.01, 0.00, -0.01); force (-0.61, -0.69, 0.10); work (0.00)
H28: at (3.18, -1.24, -0.22); moved by (0.00, 0.00, 0.03); force (-0.76, -0.02, -0.36); work (0.01)

Sum of the work: 0.74 eV. Energy above the relaxed shape: 0.70 eV

# Cc1ccc([C@H]2C[C@@H]2/C=C\F)cc1

C1: at (1.54, -2.55, 3.16); moved by (-0.03, 0.07, -0.01); force (0.54, -5.82, 2.10); work (0.22)
C2: at (1.09, -1.66, 2.19); moved by (-0.02, -0.08, -0.01); force (-1.48, 5.97, -3.11); work (0.21)
C3: at (-0.24, -1.59, 1.63); moved by (-0.08, 0.06, 0.01); force (8.38, -0.13, 3.06); work (0.32)
C4: at (-0.49, -0.73, 0.70); moved by (0.09, -0.04, -0.01); force (-6.48, 4.06, -5.06); work (0.35)
C5: at (0.10, 0.44, 0.33); moved by (-0.15, 0.08, -0.01); force (8.91, -3.67, 3.57); work (0.83)
C6: at (-0.14, 1.40, -0.61); moved by (0.07, -0.01, 0.01); force (-3.91, 3.01, -2.89); work (0.17)
C7: at (0.59, 1.78, -1.85); moved by (0.03, 0.11, 0.02); force (-3.23, -0.58, 1.01); work (0.07)
C8: at (-0.82, 1.05, -1.96); moved by (-0.03, 0.06, -0.01); force (4.18, -3.38, 1.24); work (0.17)
C9: at (-1.88, 1.74, -2.51); moved by (0.05, 0.01, -0.01); force (-4.86, -1.12, -2.26); work (0.12)
C10: at (-2.94, 1.09, -3.20); moved by (-0.01, -0.11, -0.01); force (0.20, 8.48, 1.38); work (0.47)
F11: at (-3.05, -0.12, -3.41); moved by (-0.06, 0.00, 0.04); force (0.29, -5.68, -0.74); work (0.02)
C12: at (1.60, 0.44, 0.88); moved by (0.08, 0.00, -0.04); force (-5.71, -2.48, 0.93); work (0.25)
C13: at (1.98, -0.48, 1.83); moved by (0.04, 0.04, 0.00); force (-7.53, -2.62, -3.09); work (0.20)
H14: at (2.46, -2.26, 3.61); moved by (-0.08, 0.11, 0.02); force (0.92, 0.15, 0.05); work (0.03)
H15: at (1.69, -3.68, 2.71); moved by (0.03, -0.08, 0.02); force (-0.10, 2.60, 0.84); work (0.10)
H16: at (0.90, -2.78, 4.04); moved by (0.03, -0.05, 0.04); force (-0.15, 0.49, -0.71); work (0.03)
H17: at (-0.81, -2.32, 1.88); moved by (0.01, 0.14, -0.01); force (-4.15, -4.55, 1.35); work (0.35)
H18: at (-1.54, -0.81, 0.22); moved by (0.03, -0.04, -0.05); force (1.44, -0.15, 0.67); work (-0.01)
H19: at (-0.77, 2.13, -0.16); moved by (-0.08, -0.14, 0.01); force (-0.11, 1.40, 0.23); work (0.09)
H20: at (0.59, 2.78, -2.18); moved by (-0.04, 0.09, 0.05); force (0.08, 0.85, -0.12); work (-0.03)
H21: at (1.41, 1.21, -1.99); moved by (-0.02, 0.15, 0.07); force (2.57, -1.62, -0.91); work (0.18)
H22: at (-0.80, -0.10, -2.07); moved by (-0.03, -0.03, 0.09); force (0.13, 1.96, -0.31); work (0.05)
H23: at (-1.98, 2.77, -2.27); moved by (0.00, -0.03, 0.07); force (-0.25, 0.54, -0.34); work (0.02)
H24: at (-3.88, 1.65, -3.65); moved by (-0.11, -0.09, -0.05); force (2.17, -0.64, 1.12); work (0.12)
H25: at (2.17, 1.23, 0.64); moved by (-0.01, -0.02, 0.00); force (2.09, 2.67, -0.86); work (0.04)
H26: at (2.82, -0.47, 2.28); moved by (-0.11, -0.03, 0.01); force (6.06, 0.27, 2.86); work (0.32)

Sum of the work: 4.68 eV. Energy above the relaxed shape: 4.82 eV